Acidities of CP(C)(=O)CC(=O)OCCl, calculated (gas phase, 298.15 K, ±0.5 kcal/mol)

ion formed: atom | deprotonation enthalpy (kcal/mol)
CP(C)(=O)[CH-]C(=O)OCCl: C | 338.7